Enthalpies of isomers (calculated, gas phase, 298.15 K, from a machine-learned potential, ±0.2 kcal/mol):

**C9H13NO2**

isomer	enthalpy above the lowest of these (kcal/mol)
CN(C)/C=C/C=C/C=C\C(=O)O	1.2
CN(C)/C=C/C=C\C=C/C(=O)O	3.3
CN(C)/C=C/C=C\C=C\C(=O)O	1.1
CN(C)/C=C/C=C/C=C/C(=O)O	0.0

**C8H16BrN3O2S**

isomer	enthalpy above the lowest of these (kcal/mol)
CS[C@]1(N)N[C@](Br)(C(N)=O)CC[C@@H]1CO	2.0
CS[C@]1(N)N[C@@](Br)(C(N)=O)CC[C@H]1CO	2.7
CS[C@]1(N)N[C@](Br)(C(N)=O)CC[C@H]1CO	0.0
CS[C@]1(N)N[C@@](Br)(C(N)=O)CC[C@@H]1CO	1.0

**C15H16S**

isomer	enthalpy above the lowest of these (kcal/mol)
C=C[C@H](S/C=C\C#CC)c1ccc(C)cc1	0.0
C=C[C@H](S/C=C/C#CC)c1ccc(C)cc1	0.9

**C13H20N2**

isomer	enthalpy above the lowest of these (kcal/mol)
CN(C)[C@@H]1CC[C@H](c2ccncc2)CC1	2.2
CN(C)[C@@H]1CC[C@@H](c2ccncc2)CC1	0.0